Distorted molecules: calculated positions (Å) and forces (eV/Å, ±0.009); atoms in the order of the SMILES, hydrogens last

**CC(=O)N/C=C(\O)CC1CCC1**

Energy above the relaxed shape: 8.437 eV

atom	x (Å)	y (Å)	z (Å)	Fx (eV/Å)	Fy (eV/Å)	Fz (eV/Å)
C1	-0.467	-0.423	-4.529	4.751	14.955	-2.440
C2	-0.098	-0.057	-3.225	4.193	-13.411	2.753
O3	0.406	-1.225	-2.627	-0.823	3.074	-1.780
N4	-0.217	0.814	-2.384	-5.671	10.271	-6.311
C5	-0.368	1.092	-1.139	4.242	-0.988	9.459
C6	0.628	0.681	-0.210	2.818	-2.407	-4.481
O7	1.837	-0.189	-0.637	-4.789	1.553	-1.070
C8	0.817	0.978	1.170	-1.112	4.442	1.212
C9	0.595	-0.118	2.053	-2.118	-3.863	-1.533
C10	0.340	-0.021	3.485	3.681	2.868	2.672
C11	-0.548	-1.107	3.577	-7.210	-1.069	-2.403
C12	-0.823	-0.857	1.923	3.851	-1.168	3.849
H13	-0.982	-1.083	-4.838	-7.039	-9.144	-2.377
H14	0.296	-0.287	-5.307	0.750	-0.463	0.822
H15	-1.041	0.717	-5.069	0.754	-2.873	1.451
H16	-0.813	1.637	-2.984	1.916	-1.924	1.882
H17	-0.980	1.826	-0.636	-0.747	0.145	-1.173
H18	1.388	-0.670	-1.477	0.945	0.429	1.384
H19	1.760	1.432	1.477	0.477	0.009	-0.937
H20	0.105	1.815	1.392	0.075	-0.489	0.152
H21	1.295	-0.872	1.783	0.921	-0.698	0.200
H22	1.186	-0.187	4.150	0.525	0.590	0.001
H23	-0.058	0.961	3.723	-0.433	0.005	0.189
H24	-1.603	-0.942	4.098	2.564	-0.807	-0.409
H25	-0.166	-2.104	3.553	0.333	-0.410	0.820
H26	-1.068	-1.723	1.423	0.566	-2.066	-1.485
H27	-1.561	-0.246	1.690	-3.422	3.442	-0.447

**C=C(CO/C=C/CN)c1ccc(N)cc1**

Energy above the relaxed shape: 8.977 eV

atom	x (Å)	y (Å)	z (Å)	Fx (eV/Å)	Fy (eV/Å)	Fz (eV/Å)
C1	-0.218	-0.237	3.361	7.861	-2.799	-11.257
C2	-0.295	-0.200	1.955	2.960	1.257	0.225
C3	0.805	-0.901	1.005	-1.113	-3.058	3.496
O4	1.524	-0.005	0.262	-2.131	2.840	1.040
C5	2.352	-0.412	-0.621	2.903	-6.537	-3.182
C6	2.625	-1.922	-0.806	8.017	17.928	-8.340
C7	3.531	-2.211	-1.927	2.359	-1.443	-0.878
N8	2.822	-2.994	-3.025	1.944	-0.655	-0.118
C9	-1.092	0.813	1.233	2.641	-8.376	-5.847
C10	-1.488	0.468	-0.244	3.890	0.702	9.651
C11	-2.335	1.222	-0.712	-7.573	7.247	-6.648
C12	-3.089	2.423	-0.118	3.232	-3.060	5.051
N13	-3.911	3.218	-0.825	-1.937	2.431	2.464
C14	-2.850	2.583	1.316	5.249	-7.889	-7.242
C15	-1.727	1.647	1.881	-7.653	8.774	1.567
H16	-0.969	-0.002	3.761	-10.054	3.552	6.776
H17	0.508	-0.898	3.567	2.190	-2.050	2.192
H18	0.217	-1.763	0.435	1.439	1.883	0.476
H19	1.598	-1.448	1.687	-1.615	0.654	-1.095
H20	2.847	0.390	-1.281	-0.800	-1.390	1.335
H21	2.147	-2.482	-0.379	-8.830	-10.979	8.151
H22	4.071	-1.291	-2.366	-0.963	-1.103	0.976
H23	4.416	-2.883	-1.465	-1.820	1.089	-1.476
H24	3.488	-3.295	-3.784	-0.635	0.376	1.397
H25	2.163	-2.440	-3.537	-0.445	0.703	0.234
H26	-0.973	-0.214	-0.704	2.533	-3.734	-2.668
H27	-2.505	1.138	-1.840	-0.217	0.013	1.358
H28	-4.307	2.774	-1.589	-1.041	-0.714	-1.695
H29	-4.663	3.663	-0.160	1.952	-1.088	-2.133
H30	-3.265	3.289	1.781	-3.041	5.335	4.077
H31	-1.593	1.865	2.878	0.698	0.092	2.113